Geometry, computed (gas phase, Å, at the energy minimum)

31
C10H19NO
H 1.17 -0.13 1.93
C -0.81 0.49 -0.83
C -0.95 1.61 1.45
H -2.71 2.81 1.84
H -1.87 0.66 -1.00
H -0.58 -0.60 -2.68
H -0.29 1.38 -1.21
N 2.38 -2.20 -3.14
H -2.61 2.26 0.17
C -0.53 0.36 0.67
H 2.76 -1.31 -3.40
H 2.46 -1.39 0.25
H 0.85 -2.08 0.44
H -0.33 2.45 1.10
C 1.11 -1.05 -1.40
H 1.70 -0.22 -1.80
H -3.06 1.12 1.45
C 0.95 0.03 0.87
C -0.38 -0.74 -1.62
H 2.62 -3.01 -3.67
O 0.97 -3.40 -1.85
H -0.95 -1.61 -1.29
C -2.42 1.97 1.21
C -0.72 1.45 2.95
C 1.39 -1.20 0.09
C 1.47 -2.32 -2.13
H -1.27 0.58 3.32
H 1.55 0.90 0.55
H -1.12 -0.48 1.05
H 0.33 1.32 3.20
H -1.09 2.33 3.49
SMILES: CC(C)[C@H]1CC[C@H](C(N)=O)CC1

35
C11H20N2OS
S -1.96 0.84 2.72
C 0.12 -1.87 -0.43
C -2.35 0.69 0.96
N 0.08 -2.41 -1.59
H 1.38 2.03 1.55
C -0.33 1.63 2.71
H 0.24 1.14 3.50
H -0.09 2.12 0.64
H -0.50 1.42 -1.27
H -3.43 0.58 0.94
H -2.13 1.61 0.42
H 0.39 -2.48 0.43
H -2.19 -1.61 -1.41
H 1.37 1.19 -2.81
H -3.50 -1.17 -0.54
H 0.37 -4.05 -2.43
H 1.61 -0.48 -2.36
C 1.32 0.49 -1.97
H -1.76 -1.33 1.04
H 2.83 0.34 1.14
C 0.71 0.10 0.90
H -0.45 2.67 2.98
H 2.40 -1.00 0.09
H 3.32 0.85 -1.25
H 2.13 1.96 -0.61
C 2.14 0.03 0.35
H 0.63 -0.57 1.76
C -0.26 -0.43 -0.19
N -2.59 -0.85 -0.87
C -1.74 -0.54 0.28
H -0.76 0.00 -2.25
C -0.12 0.41 -1.47
C 2.30 0.91 -0.88
C 0.43 1.53 1.40
O 0.40 -3.77 -1.51
SMILES: N[C@@H]1CSCC[C@@H]2CCCC[C@@]21/C=N/O